Calculated enthalpies of isomers (isolated molecules, 298.15 K, from a machine-learned potential, ±1 kJ/mol):

**C10H13NO3**

isomer: enthalpy above the lowest of these (kJ/mol)
- COC/C(COc1ccccc1)=N/O: 0.0
- COC/C(COc1ccccc1)=N\O: 3.6

**C12H15FO2S**

- O=S(=O)(c1ccccc1)[C@H]1CCC[C@H](F)C1: 0.0
- O=S(=O)(c1ccccc1)[C@H]1CCC[C@@H](F)C1: 2.8

**C12H14**

- c1ccc2c(c1)[C@@H]1CCCC[C@H]21: 0.0
- c1ccc2c(c1)[C@H]1CCCC[C@H]21: 56.1

**C12H19ClF3NO**

- CC(C)(C)[C@]12C[C@@H](OC(F)(F)F)C[C@@]1(Cl)CCN2: 0.0
- CC(C)(C)[C@]12C[C@H](OC(F)(F)F)C[C@@]1(Cl)CCN2: 1.0
- CC(C)(C)[C@]12C[C@H](OC(F)(F)F)C[C@]1(Cl)CCN2: 78.5
- CC(C)(C)[C@]12C[C@@H](OC(F)(F)F)C[C@]1(Cl)CCN2: 81.8